Reaction thermochemistry (computed, gas phase, 298.15 K, ±2 kJ/mol)

reaction	type	heat of reaction (kJ/mol)
O=Cc1cocc1Br + [H][H] ⇌ OCc1cocc1Br	hydrogenation of the C=O bond	-69.0